## Dissociation curves, calculated (isolated molecules, molecules kept rigid in the shapes that they have in contact, zero with the same shapes far apart, ±0.1 kcal/mol)

### CSC(C)=C=O and O=c1cc[nH]c(=O)[nH]1, S···C

distance (Å)  interaction energy (kcal/mol)
3.21          -2.3
3.41          -5.4
3.61          -6.1
3.81          -5.7
4.01          -5.0
4.31          -3.8
4.61          -2.8
5.11          -1.6
5.61          -1.0
6.61          -0.4
7.61          -0.2
9.61          0.0

### OCN1CC1 and C1CCOC1, H···O

distance (Å)  interaction energy (kcal/mol)
1.41          -2.1
1.61          -8.1
1.81          -9.4
2.01          -8.7
2.21          -7.4
2.51          -5.4
2.81          -3.9
3.31          -2.1
3.81          -1.2
4.81          -0.4
5.81          -0.2
7.81          0.0

### N#CCC(=N)O and CC#N, C···C

distance (Å)  interaction energy (kcal/mol)
2.87          -3.4
3.07          -5.8
3.27          -6.3
3.47          -6.0
3.67          -5.4
3.97          -4.3
4.27          -3.4
4.77          -2.3
5.27          -1.6
6.27          -0.8
7.27          -0.5
9.27          -0.2

### C=NC[N+](=O)[O-] and CS, N···S

distance (Å)  interaction energy (kcal/mol)
3.09          -3.2
3.29          -5.2
3.49          -5.6
3.69          -5.3
3.89          -4.8
4.19          -3.8
4.49          -3.0
4.99          -2.0
5.49          -1.3
6.49          -0.7
7.49          -0.4
9.49          -0.1

### [SiH3]CS and CCl, Si···Cl

distance (Å)  interaction energy (kcal/mol)
3.66          -2.3
3.86          -3.3
4.06          -3.6
4.26          -3.5
4.46          -3.1
4.76          -2.5
5.06          -1.9
5.56          -1.2
6.06          -0.8
7.06          -0.4
8.06          -0.2
10.06         -0.1

### [NH4+] and CC(C)(C)C, H···C

distance (Å)  interaction energy (kcal/mol)
1.93          -5.3
2.13          -8.8
2.33          -9.6
2.53          -9.2
2.73          -8.2
3.03          -6.6
3.33          -5.1
3.83          -3.4
4.33          -2.3
5.33          -1.1
6.33          -0.6
8.33          -0.2